Reaction thermochemistry (calculated, isolated molecules, 298.15 K, machine-learned potential, ±0.03 eV)

reaction	type	reaction enthalpy (eV)
CCC1CC=CC(=O)C1 + water, O -> CCC1CCC(O)C(=O)C1	addition of water to the C=C bond	-0.398
CCC1CC=CC(=O)C1 + hydroxylamine, NO -> CCC1CC=CC(=NO)C1 + water, O	oxime formation	-0.518
O=C(O)CC=CC=NF + methanol, CO -> COC(=O)CC=CC=NF + water, O	esterification with methanol	-0.212
O=C(O)CC=CC=NF + methylamine, CN -> CNC(=O)CC=CC=NF + water, O	condensation of the acid with methylamine	-0.293
Cc1cncc(F)c1 + chlorine, ClCl -> Cc1cncc(F)c1Cl + hydrogen chloride, Cl	chlorination of the aromatic ring	-1.199
Cc1cncc(F)c1 + nitric acid, O[N+](=O)[O-] -> Cc1cc(F)cnc1[N+](=O)[O-] + water, O	nitration of the aromatic ring with nitric acid	-1.165
C=CCC(C)C(=O)OC + hydrogen chloride, Cl -> COC(=O)C(C)CCCCl	addition of hydrogen chloride to the C=C bond	-0.654
C=CCC(C)C(=O)OC + methane, C -> 1-butene, C=CCC + CCC(=O)OC	exchange of groups with methane	0.170
NC(=O)c1cccc(C(=O)CBr)c1 + methylamine, CN -> CN=C(CBr)c1cccc(C(N)=O)c1 + water, O	imine formation with methylamine	-0.080
NC(=O)c1cccc(C(=O)CBr)c1 + water, O -> ammonia, N + O=C(O)c1cccc(C(=O)CBr)c1	hydrolysis of the C(=O)-N bond	0.014
CSc1c[nH]c2cc(S(C)(=O)=O)ccc12 + chlorine, ClCl -> CSc1c(Cl)[nH]c2cc(S(C)(=O)=O)ccc12 + hydrogen chloride, Cl	chlorination of the aromatic ring	-1.179
CSc1c[nH]c2cc(S(C)(=O)=O)ccc12 + nitric acid, O[N+](=O)[O-] -> CSc1c[nH]c2cc(S(C)(=O)=O)c([N+](=O)[O-])cc12 + water, O	nitration of the aromatic ring with nitric acid	-1.034
CS(=O)(=O)c1cccc(C=CCC(F)(F)F)c1 + 1,3-butadiene, C=CC=C -> CS(=O)(=O)c1cccc(C2CC=CCC2CC(F)(F)F)c1	Diels-Alder reaction with 1,3-butadiene	-1.634
CS(=O)(=O)c1cccc(C=CCC(F)(F)F)c1 + methane, C -> C=CCC(F)(F)F + Cc1cccc(S(C)(=O)=O)c1	exchange of groups with methane	0.282
C=CC(CCl)OC=CB(O)O + hydrogen, [H][H] -> C=CC(CCl)OCCB(O)O	hydrogenation of the C=C bond	-1.024
C=CC(CCl)OC=CB(O)O + hydrogen chloride, Cl -> C=CC(CCl)OCC(Cl)B(O)O	addition of hydrogen chloride to the C=C bond	-0.317